# Reaction energies (calculated, isolated molecules, 298.15 K, ±3 kJ/mol)

| reaction | type | ΔH (kJ/mol) | Gibbs energy of reaction (kJ/mol) | log10 K |
| --- | --- | --- | --- | --- |
| COS(=O)(=O)OCC(N)=O + C -> CCOS(=O)(=O)OC + NC=O | exchange of groups with methane | 25 | 15 | -2.7 |
| Cc1cscc1C=O + CO -> COC(O)c1cscc1C | addition of methanol to the carbonyl group | -34 | 17 | -3.1 |
| C=CCC=CCOS(C)(=O)=O + Br -> C=CCC(Br)CCOS(C)(=O)=O | addition of hydrogen bromide to the C=C bond | -75 | -31 | 5.5 |
| COCCC(CC(=O)O)(OC)OC + CO -> COCCC(CC(=O)OC)(OC)OC + O | esterification with methanol | -18 | -18 | 3.2 |
| CC(=O)ON=CO + [H][H] -> CC(=O)ONCO | hydrogenation of the C=N bond | -56 | -21 | 3.7 |
| C=CCC(CCSC)Cc1ccccc1 + Cl -> CSCCC(CCCCl)Cc1ccccc1 | addition of hydrogen chloride to the C=C bond | -60 | -13 | 2.3 |
| CCC(N)C(=O)OCBr + Cl -> CCC(N)C(=O)OCCl + Br | exchange of bromine for chlorine | 6 | 6 | -1.1 |
| CC(C)C1CCOCN1 + ClCl -> CC(C)(Cl)C1CCOCN1 + Cl | chlorination of a saturated carbon | -142 | -137 | 23.9 |
| CCS(=O)(=O)NCOC(C)=O + ClCl -> CC(=O)OCNS(=O)(=O)C(C)Cl + Cl | chlorination of a saturated carbon | -120 | -115 | 20.1 |
| Cc1cc2ccc(C(C)C)cc2o1 + C -> CCC + Cc1ccc2cc(C)oc2c1 | exchange of groups with methane | 16 | 6 | -1.0 |
| COc1nc(Br)co1 + ClCl -> COc1nc(Br)c(Cl)o1 + Cl | chlorination of the aromatic ring | -103 | -101 | 17.8 |
| CC(=O)C1CCC1(CC(C)(C)C)C(F)(F)F + O -> CC(C)(C)CC1(C(F)(F)F)CCC1C(C)(O)O | hydration of the carbonyl group | -10 | 43 | -7.5 |